Enthalpies of isomers, calculated (isolated molecules, 298.15 K, ±1.1 kJ/mol):

C10H14N2S:

isomer	ΔH relative to the lowest isomer listed (kJ/mol)
c1n[nH]c2c1[C@H]1SCCC[C@@H]1CC2	0.0
c1n[nH]c2c1[C@H]1SCCC[C@H]1CC2	3.1

C9H13NO3:

isomer	ΔH relative to the lowest isomer listed (kJ/mol)
CC(=O)N[C@H]1C[C@H](C=O)CCC1=O	0.0
CC(=O)N[C@H]1C[C@@H](C=O)CCC1=O	1.4

C12H18N6O:

isomer	ΔH relative to the lowest isomer listed (kJ/mol)
CNc1cncnc1/N=N/CC(=O)NC1CCCC1	0.0
CNc1cncnc1/N=N\CC(=O)NC1CCCC1	28.4

C4H10N2OS2:

isomer	ΔH relative to the lowest isomer listed (kJ/mol)
N[C@H]1[C@@H](S)CS[C@@]1(N)O	0.0
COCNC(=S)NSC	80.9